Electron affinities of radicals (computed, gas phase, 298.15 K, ±0.4 kcal/mol)

radical: anion | electron affinity (kcal/mol)
[O]N1CC1C(F)F: [O-]N1CC1C(F)F | 39.9
FC(F)C[S]: FC(F)C[S-] | 56.8